**Acidities, computed (isolated molecules, 298.15 K, machine-learned potential, ±2 kJ/mol)**

**CP(C)CC(=O)OP(=O)(O)O**

ion formed: atom; deprotonation enthalpy (kJ/mol)
CP(C)CC(=O)OP(=O)([O-])O: O; 1332
CP(C)[CH-]C(=O)OP(=O)(O)O: C; 1396

**CS(=O)CC(=O)OP(=O)(O)O**

CS(=O)CC(=O)OP(=O)([O-])O: O; 1327
CS(=O)[CH-]C(=O)OP(=O)(O)O: C; 1377

**CSCC(=O)OP(=O)(O)O**

CSCC(=O)OP(=O)([O-])O: O; 1331
CS[CH-]C(=O)OP(=O)(O)O: C; 1384